A relaxed molecule: computed positions (bohr); atoms in the order of the SMILES, hydrogens last

## CC(C)(C)c1ccc(CCO)o1

atom,x (bohr),y (bohr),z (bohr)
C1,1.283,-5.557,1.041
C2,-0.256,-3.497,-0.262
C3,-2.920,-3.413,0.865
C4,-0.427,-4.054,-3.098
C5,1.010,-1.001,0.137
C6,3.099,-0.243,1.419
C7,3.282,2.442,1.076
C8,1.302,3.124,-0.402
C9,0.340,5.590,-1.335
C10,-1.979,6.447,0.151
O11,-1.418,6.837,2.737
O12,-0.112,1.043,-0.980
H13,3.189,-5.662,0.265
H14,1.419,-5.214,3.068
H15,0.372,-7.382,0.758
H16,-2.841,-3.056,2.893
H17,-3.875,-5.213,0.557
H18,-4.040,-1.926,-0.013
H19,-1.511,-2.598,-4.067
H20,-1.358,-5.868,-3.400
H21,1.450,-4.136,-3.940
H22,4.358,-1.438,2.473
H23,4.706,3.696,1.805
H24,1.830,6.996,-1.135
H25,-0.146,5.440,-3.334
H26,-3.493,5.060,-0.072
H27,-2.647,8.252,-0.567
H28,-0.615,5.328,3.354